Calculated bond lengths and angles (isolated molecules, atoms numbered as in the SMILES, hydrogens last)

COC[C@@H](C[S@](C)=O)OC(C)=O:

bond: length (Å)
C1-O2: 1.409
O2-C3: 1.408
C3-C4: 1.512
C4-C5: 1.512
C5-S6: 1.807
S6-C7: 1.795
S6=O8: 1.484
C4-O9: 1.438
O9-C10: 1.349
C10-C11: 1.498
C10=O12: 1.203

angle: value (degrees)
C1-O2-C3: 111.3
O2-C3-C4: 109.4
C3-C4-C5: 111.8
C3-C4-O9: 111.4
C5-C4-O9: 105.8
C4-C5-S6: 109.7
C5-S6-C7: 95.4
C5-S6-O8: 105.8
C7-S6-O8: 106.9
C4-O9-C10: 115.9
O9-C10-C11: 110.6
O9-C10-O12: 123.5
C11-C10-O12: 125.8

NN(C(F)F)[C@@H](Nc1ccsn1)[C@@H]1C[C@@H]1CO:

bond: length (Å)
N1-N2: 1.430
N2-C3: 1.432
C3-F4: 1.356
C3-F5: 1.344
N2-C6: 1.478
C6-N7: 1.455
N7-C8: 1.374
C8:C9: 1.429
C9:C10: 1.362
C10:S11: 1.700
S11:N12: 1.653
C6-C13: 1.507
C13-C14: 1.506
C14-C15: 1.504
C15-C16: 1.504
C16-O17: 1.414
N12:C8: 1.319
C15-C13: 1.503

angle: value (degrees)
N1-N2-C3: 106.4
N1-N2-C6: 114.4
C3-N2-C6: 114.9
N2-C3-F4: 108.8
N2-C3-F5: 109.1
F4-C3-F5: 107.2
N2-C6-N7: 114.0
N2-C6-C13: 112.2
N7-C6-C13: 109.2
C6-N7-C8: 121.4
N7-C8-C9: 123.4
N7-C8-N12: 120.6
C9-C8-N12: 116.0
C8-C9-C10: 109.9

NN(C(F)F)[C@@H](Nc1ccsn1)[C@@H]1C[C@H]1CO:

bond: length (Å)
N1-N2: 1.426
N2-C3: 1.414
C3-F4: 1.348
C3-F5: 1.382
N2-C6: 1.475
C6-N7: 1.451
N7-C8: 1.388
C8:C9: 1.428
C9:C10: 1.365
C10:S11: 1.698
S11:N12: 1.648
C6-C13: 1.500
C13-C14: 1.504
C14-C15: 1.500
C15-C16: 1.497
C16-O17: 1.416
N12:C8: 1.318
C15-C13: 1.500

angle: value (degrees)
N1-N2-C3: 112.4
N1-N2-C6: 111.6
C3-N2-C6: 112.9
N2-C3-F4: 109.5
N2-C3-F5: 111.8
F4-C3-F5: 105.4
N2-C6-N7: 107.7
N2-C6-C13: 109.2
N7-C6-C13: 112.8
C6-N7-C8: 119.1
N7-C8-C9: 124.3
N7-C8-N12: 119.4
C9-C8-N12: 116.3
C8-C9-C10: 109.7

NN(C(F)F)[C@@H](Nc1ccsn1)[C@H]1C[C@@H]1CO:

bond: length (Å)
N1-N2: 1.421
N2-C3: 1.404
C3-F4: 1.356
C3-F5: 1.377
N2-C6: 1.461
C6-N7: 1.453
N7-C8: 1.382
C8:C9: 1.428
C9:C10: 1.363
C10:S11: 1.700
S11:N12: 1.650
C6-C13: 1.500
C13-C14: 1.498
C14-C15: 1.504
C15-C16: 1.497
C16-O17: 1.419
N12:C8: 1.318
C15-C13: 1.502

angle: value (degrees)
N1-N2-C3: 114.0
N1-N2-C6: 111.8
C3-N2-C6: 116.6
N2-C3-F4: 109.8
N2-C3-F5: 112.6
F4-C3-F5: 104.3
N2-C6-N7: 114.6
N2-C6-C13: 110.1
N7-C6-C13: 109.0
C6-N7-C8: 119.8
N7-C8-C9: 123.2
N7-C8-N12: 120.7
C9-C8-N12: 116.1
C8-C9-C10: 109.9